Tautomers (computed, isolated molecules, 298.15 K, machine-learned potential, ±0.6 kcal/mol)

| tautomer A | tautomer B | ΔH (A to B) (kcal/mol) | ΔG (A to B) (kcal/mol) |
| --- | --- | --- | --- |
| CC(O)=C1CCC(O)=C(N)C1 | CC(=O)C1CCC(=O)C(N)C1 | -16.5 | -17.0 |
| CC(O)=C1CC=C(O)C(N)C1 | CC(=O)C1CCC(=O)C(N)C1 | -18.8 | -19.6 |
| C=C(O)C1CCC(=O)C(N)C1 | CC(=O)C1CCC(=O)C(N)C1 | -10.8 | -11.6 |
| CC(=O)C1CCC(O)=C(N)C1 | CC(=O)C1CCC(=O)C(N)C1 | -5.2 | -5.6 |
| CC(O)=C1CCC(O)=C(S(C)(=O)=O)C1 | CC(=O)C1CCC(=O)C(S(C)(=O)=O)C1 | -13.8 | -14.1 |
| CC(=O)C1CCC(O)=C(S(C)(=O)=O)C1 | CC(=O)C1CCC(=O)C(S(C)(=O)=O)C1 | -1.7 | -2.4 |
| CC(=O)C1CC=C(O)C(S(C)(=O)=O)C1 | CC(=O)C1CCC(=O)C(S(C)(=O)=O)C1 | -7.3 | -8.1 |
| C=C(O)C1CC=C(O)C(S(C)(=O)=O)C1 | CC(=O)C1CCC(=O)C(S(C)(=O)=O)C1 | -18.4 | -19.2 |
| C=C(O)C1CC=C(O)C(=[N+]([O-])O)C1 | CC(=O)C1CCC(=O)C([N+](=O)[O-])C1 | -22.0 | -22.7 |
| C=C(O)C1CCC(=O)C(=[N+]([O-])O)C1 | CC(=O)C1CCC(=O)C([N+](=O)[O-])C1 | -12.0 | -13.2 |
| C=C(O)C1CC=C(O)C([N+](=O)[O-])C1 | CC(=O)C1CCC(=O)C([N+](=O)[O-])C1 | -17.3 | -18.3 |
| CC(=O)C1CC=C(O)C(=[N+]([O-])O)C1 | CC(=O)C1CCC(=O)C([N+](=O)[O-])C1 | -11.1 | -11.0 |